Computed conformers (gas phase, atoms numbered as in the SMILES, hydrogens last, from a machine-learned potential, ±0.4 kJ/mol)

O=C1C=CC[C@@H](CCO)C1:

conformer	shape	ΔE (kJ/mol)
1	C5-C6-C7-C8 -175°; C6-C7-C8-O9 59°; C7-C8-O9-H20 -180°	0.0
2	C5-C6-C7-C8 -58°; C6-C7-C8-O9 -55°; C7-C8-O9-H20 -64°	0.8
3	C5-C6-C7-C8 -173°; C6-C7-C8-O9 175°; C7-C8-O9-H20 176°	2.8
4	C5-C6-C7-C8 -62°; C6-C7-C8-O9 -179°; C7-C8-O9-H20 61°	3.5
5	C5-C6-C7-C8 -60°; C6-C7-C8-O9 -63°; C7-C8-O9-H20 69°	3.9

CS(=O)(=O)[C@@]1(Cl)CCCCC[C@@H]1[C@H](O)[C@@H]1NCC[C@@H]1C(N)=O:

conformer	shape	ΔE (kJ/mol)
1	C1-S2-C5-Cl6 -175°; C11-C12-C13-O14 162°; C12-C13-O14-H38 15°; C12-C13-C15-N16 -73°; C18-C19-C20-N21 152°; hydrogen bond O14-H···O3 1.81 Å; hydrogen bond N21-H···O14 2.10 Å	0.0
2	C1-S2-C5-Cl6 56°; C11-C12-C13-O14 163°; C12-C13-O14-H38 86°; C12-C13-C15-N16 179°; C18-C19-C20-N21 142°	2.7
3	C1-S2-C5-Cl6 59°; C11-C12-C13-O14 165°; C12-C13-O14-H38 -74°; C12-C13-C15-N16 -72°; C18-C19-C20-N21 153°; hydrogen bond N21-H···O14 2.16 Å	17.6
4	C1-S2-C5-Cl6 -59°; C11-C12-C13-O14 137°; C12-C13-O14-H38 80°; C12-C13-C15-N16 -148°; C18-C19-C20-N21 21°; hydrogen bond O14-H···O3 1.86 Å	22.3

CS(=O)(=O)[C@@]1(Cl)CCCCC[C@H]1[C@@H](O)[C@@H]1NCC[C@@H]1C(N)=O:

conformer	shape	ΔE (kJ/mol)
1	C1-S2-C5-Cl6 -64°; C11-C12-C13-O14 -86°; C12-C13-O14-H38 -172°; C12-C13-C15-N16 -92°; C18-C19-C20-N21 127°; hydrogen bond O14-H···O22 1.97 Å; hydrogen bond N16-H···O14 2.17 Å	0.0
2	C1-S2-C5-Cl6 174°; C11-C12-C13-O14 58°; C12-C13-O14-H38 155°; C12-C13-C15-N16 -175°; C18-C19-C20-N21 136°; hydrogen bond O14-H···N16 2.07 Å	3.6
3	C1-S2-C5-Cl6 -55°; C11-C12-C13-O14 97°; C12-C13-O14-H38 140°; C12-C13-C15-N16 -134°; C18-C19-C20-N21 -65°; hydrogen bond O14-H···N16 1.93 Å; hydrogen bond N16-H···O4 2.12 Å; hydrogen bond N21-H···N16 2.19 Å	12.1
4	C1-S2-C5-Cl6 39°; C11-C12-C13-O14 -82°; C12-C13-O14-H38 -164°; C12-C13-C15-N16 -82°; C18-C19-C20-N21 120°; hydrogen bond O14-H···O22 1.88 Å; hydrogen bond N16-H···O14 2.18 Å	12.7
5	C1-S2-C5-Cl6 -48°; C11-C12-C13-O14 161°; C12-C13-O14-H38 -76°; C12-C13-C15-N16 42°; C18-C19-C20-N21 143°; hydrogen bond O14-H···O3 1.97 Å	16.8